Bond dissociation enthalpies, computed (gas phase, 298.15 K, from a machine-learned potential, ±2 kJ/mol):

FC(CBr)c1ccncc1:

bond: radicals formed | bond dissociation enthalpy (kJ/mol)
- C-F: fluorine atom, [F] + BrC[CH]c1ccncc1 | 416
- C-C: F[CH]c1ccncc1 + [CH2]Br | 328
- C-Br: [CH2]C(F)c1ccncc1 + bromine atom, [Br] | 296
- C-C: F[CH]CBr + [c]1ccncc1 | 415
- C-H: F[C](CBr)c1ccncc1 + hydrogen atom, [H] | 359
- C-H: FC([CH]Br)c1ccncc1 + hydrogen atom, [H] | 415
- C-H: FC(CBr)c1[c]cncc1 + hydrogen atom, [H] | 474
- C-H: FC(CBr)c1c[c]ncc1 + hydrogen atom, [H] | 451

FC(CC(F)(F)F)Oc1ccccc1:

- C-F: fluorine atom, [F] + FC(F)(F)C[CH]Oc1ccccc1 | 483
- C-C: F[CH]Oc1ccccc1 + [CH2]C(F)(F)F | 393
- C-C: [CH2]C(F)Oc1ccccc1 + F[C](F)F | 420
- C-F: F[C](F)CC(F)Oc1ccccc1 + fluorine atom, [F] | 530
- C-O: F[CH]CC(F)(F)F + phenoxy radical, [O]c1ccccc1 | 310
- C-O: [O]C(F)CC(F)(F)F + phenyl radical, [c]1ccccc1 | 425
- C-H: F[C](CC(F)(F)F)Oc1ccccc1 + hydrogen atom, [H] | 418
- C-H: FC([CH]C(F)(F)F)Oc1ccccc1 + hydrogen atom, [H] | 439
- C-H: FC(CC(F)(F)F)Oc1[c]cccc1 + hydrogen atom, [H] | 475
- C-H: FC(CC(F)(F)F)Oc1c[c]ccc1 + hydrogen atom, [H] | 473
- C-H: FC(CC(F)(F)F)Oc1cc[c]cc1 + hydrogen atom, [H] | 476

FC(CC1CC1)OC(F)(F)F:

- C-F: fluorine atom, [F] + FC(F)(F)O[CH]CC1CC1 | 494
- C-C: F[CH]OC(F)(F)F + [CH2]C1CC1 | 395
- C-C: [CH2]C(F)OC(F)(F)F + [CH]1CC1 | 427
- C-O: F[CH]CC1CC1 + [O]C(F)(F)F | 440
- C-O: [O]C(F)CC1CC1 + F[C](F)F | 420
- C-F: F[C](F)OC(F)CC1CC1 + fluorine atom, [F] | 535
- C-H: F[C](CC1CC1)OC(F)(F)F + hydrogen atom, [H] | 426
- C-H: FC([CH]C1CC1)OC(F)(F)F + hydrogen atom, [H] | 418
- C-H: FC(C[C]1CC1)OC(F)(F)F + hydrogen atom, [H] | 449
- C-H: FC(CC1[CH]C1)OC(F)(F)F + hydrogen atom, [H] | 457

FC(CC1CCC1)c1ccncc1:

- C-F: fluorine atom, [F] + [CH](CC1CCC1)c1ccncc1 | 434
- C-C: F[CH]c1ccncc1 + [CH2]C1CCC1 | 334
- C-C: [CH2]C(F)c1ccncc1 + [CH]1CCC1 | 388
- C-C: F[CH]CC1CCC1 + [c]1ccncc1 | 432
- C-H: F[C](CC1CCC1)c1ccncc1 + hydrogen atom, [H] | 365
- C-H: FC([CH]C1CCC1)c1ccncc1 + hydrogen atom, [H] | 416
- C-H: FC(C[C]1CCC1)c1ccncc1 + hydrogen atom, [H] | 410
- C-H: FC(CC1[CH]CC1)c1ccncc1 + hydrogen atom, [H] | 421
- C-H: FC(CC1C[CH]C1)c1ccncc1 + hydrogen atom, [H] | 419
- C-H: FC(CC1CCC1)c1[c]cncc1 + hydrogen atom, [H] | 474
- C-H: FC(CC1CCC1)c1c[c]ncc1 + hydrogen atom, [H] | 449

FC(CC1CO1)c1ccc(Cl)cc1:

- C-F: fluorine atom, [F] + Clc1ccc([CH]CC2CO2)cc1 | 429
- C-C: F[CH]c1ccc(Cl)cc1 + [CH2]C1CO1 | 326
- C-C: [CH2]C(F)c1ccc(Cl)cc1 + [CH]1CO1 | 411
- C-C: F[CH]CC1CO1 + Clc1cc[c]cc1 | 439
- C-Cl: FC(CC1CO1)c1cc[c]cc1 + chlorine atom, [Cl] | 406
- C-H: F[C](CC1CO1)c1ccc(Cl)cc1 + hydrogen atom, [H] | 366
- C-H: FC([CH]C1CO1)c1ccc(Cl)cc1 + hydrogen atom, [H] | 412
- C-H: FC(C[C]1CO1)c1ccc(Cl)cc1 + hydrogen atom, [H] | 430
- C-H: FC(CC1[CH]O1)c1ccc(Cl)cc1 + hydrogen atom, [H] | 435
- C-H: FC(CC1CO1)c1[c]cc(Cl)cc1 + hydrogen atom, [H] | 475
- C-H: FC(CC1CO1)c1c[c]c(Cl)cc1 + hydrogen atom, [H] | 479

FC(CCc1ccccc1)c1ccncc1:

- C-F: fluorine atom, [F] + [CH](CCc1ccccc1)c1ccncc1 | 427
- C-C: F[CH]c1ccncc1 + [CH2]Cc1ccccc1 | 342
- C-C: [CH2]C(F)c1ccncc1 + benzyl radical, [CH2]c1ccccc1 | 336
- C-C: [CH2]CC(F)c1ccncc1 + phenyl radical, [c]1ccccc1 | 435
- C-C: F[CH]CCc1ccccc1 + [c]1ccncc1 | 434
- C-H: F[C](CCc1ccccc1)c1ccncc1 + hydrogen atom, [H] | 362
- C-H: FC([CH]Cc1ccccc1)c1ccncc1 + hydrogen atom, [H] | 420
- C-H: FC(C[CH]c1ccccc1)c1ccncc1 + hydrogen atom, [H] | 369
- C-H: FC(CCc1[c]cccc1)c1ccncc1 + hydrogen atom, [H] | 470
- C-H: FC(CCc1c[c]ccc1)c1ccncc1 + hydrogen atom, [H] | 471
- C-H: FC(CCc1cc[c]cc1)c1ccncc1 + hydrogen atom, [H] | 473
- C-H: FC(CCc1ccccc1)c1[c]cncc1 + hydrogen atom, [H] | 474
- C-H: FC(CCc1ccccc1)c1c[c]ncc1 + hydrogen atom, [H] | 449

FC(COc1ccccc1)C1CCC1:

- C-F: fluorine atom, [F] + [CH](COc1ccccc1)C1CCC1 | 478
- C-C: F[CH]C1CCC1 + [CH2]Oc1ccccc1 | 368
- C-O: [CH2]C(F)C1CCC1 + phenoxy radical, [O]c1ccccc1 | 281
- C-O: [O]CC(F)C1CCC1 + phenyl radical, [c]1ccccc1 | 425
- C-C: F[CH]COc1ccccc1 + [CH]1CCC1 | 393
- C-H: F[C](COc1ccccc1)C1CCC1 + hydrogen atom, [H] | 414
- C-H: FC([CH]Oc1ccccc1)C1CCC1 + hydrogen atom, [H] | 403
- C-H: FC(COc1[c]cccc1)C1CCC1 + hydrogen atom, [H] | 472
- C-H: FC(COc1c[c]ccc1)C1CCC1 + hydrogen atom, [H] | 471
- C-H: FC(COc1cc[c]cc1)C1CCC1 + hydrogen atom, [H] | 476
- C-H: FC(COc1ccccc1)[C]1CCC1 + hydrogen atom, [H] | 416
- C-H: FC(COc1ccccc1)C1[CH]CC1 + hydrogen atom, [H] | 422
- C-H: FC(COc1ccccc1)C1C[CH]C1 + hydrogen atom, [H] | 421

FC(Cc1ccc(Cl)cc1)C1CC1:

- C-F: fluorine atom, [F] + Clc1ccc(C[CH]C2CC2)cc1 | 475
- C-C: F[CH]C1CC1 + [CH2]c1ccc(Cl)cc1 | 327
- C-C: [CH2]C(F)C1CC1 + Clc1cc[c]cc1 | 441
- C-Cl: FC(Cc1cc[c]cc1)C1CC1 + chlorine atom, [Cl] | 406
- C-C: F[CH]Cc1ccc(Cl)cc1 + [CH]1CC1 | 426
- C-H: F[C](Cc1ccc(Cl)cc1)C1CC1 + hydrogen atom, [H] | 407
- C-H: FC([CH]c1ccc(Cl)cc1)C1CC1 + hydrogen atom, [H] | 376
- C-H: FC(Cc1[c]cc(Cl)cc1)C1CC1 + hydrogen atom, [H] | 472
- C-H: FC(Cc1c[c]c(Cl)cc1)C1CC1 + hydrogen atom, [H] | 479
- C-H: FC(Cc1ccc(Cl)cc1)[C]1CC1 + hydrogen atom, [H] | 451
- C-H: FC(Cc1ccc(Cl)cc1)C1[CH]C1 + hydrogen atom, [H] | 457